Torsional profiles, calculated (gas phase, the rest relaxed at each angle, atoms numbered as in the SMILES, hydrogens last, from a machine-learned potential, ±0.1 kcal/mol)

C[P@@H]C(C)C

{"c1_p2_c3_c4_angle_degrees": 0, "torsional_energy_kcal_per_mol": 3.7}
{"c1_p2_c3_c4_angle_degrees": 60, "torsional_energy_kcal_per_mol": 0.7}
{"c1_p2_c3_c4_angle_degrees": 120, "torsional_energy_kcal_per_mol": 3.4}
{"c1_p2_c3_c4_angle_degrees": 180, "torsional_energy_kcal_per_mol": 0.5}
{"c1_p2_c3_c4_angle_degrees": 240, "torsional_energy_kcal_per_mol": 2.4}
{"c1_p2_c3_c4_angle_degrees": 300, "torsional_energy_kcal_per_mol": 0.3}

O=[N+]([O-])c1ccc(-c2cc[nH]n2)cc1

{"c6_c7_c8_c9_angle_degrees": 0, "torsional_energy_kcal_per_mol": 0.0}
{"c6_c7_c8_c9_angle_degrees": 60, "torsional_energy_kcal_per_mol": 2.4}
{"c6_c7_c8_c9_angle_degrees": 120, "torsional_energy_kcal_per_mol": 2.4}
{"c6_c7_c8_c9_angle_degrees": 180, "torsional_energy_kcal_per_mol": 0.0}
{"c6_c7_c8_c9_angle_degrees": 240, "torsional_energy_kcal_per_mol": 2.4}
{"c6_c7_c8_c9_angle_degrees": 300, "torsional_energy_kcal_per_mol": 2.4}

CC[C@@H]1C[C@@H]1c1ccc(C#N)cc1

{"c1_c2_c3_c4_angle_degrees": 0, "torsional_energy_kcal_per_mol": 2.5}
{"c1_c2_c3_c4_angle_degrees": 60, "torsional_energy_kcal_per_mol": 4.6}
{"c1_c2_c3_c4_angle_degrees": 120, "torsional_energy_kcal_per_mol": 3.3}
{"c1_c2_c3_c4_angle_degrees": 180, "torsional_energy_kcal_per_mol": 1.1}
{"c1_c2_c3_c4_angle_degrees": 240, "torsional_energy_kcal_per_mol": 2.0}
{"c1_c2_c3_c4_angle_degrees": 300, "torsional_energy_kcal_per_mol": 1.4}

Cc1ccc(-c2ccno2)cc1

{"c4_c5_c6_c7_angle_degrees": 0, "torsional_energy_kcal_per_mol": 0.0}
{"c4_c5_c6_c7_angle_degrees": 60, "torsional_energy_kcal_per_mol": 2.2}
{"c4_c5_c6_c7_angle_degrees": 120, "torsional_energy_kcal_per_mol": 2.2}
{"c4_c5_c6_c7_angle_degrees": 180, "torsional_energy_kcal_per_mol": 0.0}
{"c4_c5_c6_c7_angle_degrees": 240, "torsional_energy_kcal_per_mol": 2.2}
{"c4_c5_c6_c7_angle_degrees": 300, "torsional_energy_kcal_per_mol": 2.2}

N#Cc1ccc([C@@H]2CCCC2=O)cc1

{"c5_c6_c7_c8_angle_degrees": 0, "torsional_energy_kcal_per_mol": 0.0}
{"c5_c6_c7_c8_angle_degrees": 60, "torsional_energy_kcal_per_mol": 0.2}
{"c5_c6_c7_c8_angle_degrees": 120, "torsional_energy_kcal_per_mol": 0.9}
{"c5_c6_c7_c8_angle_degrees": 180, "torsional_energy_kcal_per_mol": 0.0}
{"c5_c6_c7_c8_angle_degrees": 240, "torsional_energy_kcal_per_mol": 0.2}
{"c5_c6_c7_c8_angle_degrees": 300, "torsional_energy_kcal_per_mol": 0.9}